Computed tautomers (isolated molecules, 298.15 K, ±1.9 kJ/mol)

| tautomer A | tautomer B | ΔH (A to B) (kJ/mol) | ΔG (A to B) (kJ/mol) |
| --- | --- | --- | --- |
| C=C(O)NCSC[N+](=O)[O-] | CC(=O)NCSC[N+](=O)[O-] | -104 | -105 |
| CC(O)=NCSC[N+](=O)[O-] | CC(=O)NCSC[N+](=O)[O-] | -56 | -56 |
| CC(=O)NCSC=[N+]([O-])O | CC(=O)NCSC[N+](=O)[O-] | -44 | -41 |
| CC(O)=NCSC=[N+]([O-])O | CC(=O)NCSC[N+](=O)[O-] | -96 | -99 |
| C=C(O)c1cc(Br)ccn1 | CC(=O)c1cc(Br)ccn1 | -34 | -37 |
| C=C(O)CNS(=O)(=O)c1cccc(CO)c1 | CC(=O)CNS(=O)(=O)c1cccc(CO)c1 | -51 | -52 |
| CC(O)=CNS(=O)(=O)c1cccc(CO)c1 | CC(=O)CNS(=O)(=O)c1cccc(CO)c1 | -44 | -41 |
| CN(CBr)C(O)=CF | CN(CBr)C(=O)CF | -85 | -88 |